Geometry, computed (isolated molecules, Å, at the energy minimum)

18
C7H8ClNO
C 0.002 0.402 -0.311
H 1.072 0.534 -0.484
Cl 2.113 1.030 1.947
H -0.281 -2.441 -1.930
C 0.560 0.295 2.139
H 1.754 -3.046 -0.779
C 1.319 -2.077 -0.594
H -1.216 -0.408 1.338
H 1.814 -1.425 0.109
C -0.697 1.701 -0.709
O -0.505 -0.598 -1.178
C -0.259 0.053 1.123
H 0.326 0.051 3.162
C -2.136 1.657 -0.452
N -3.269 1.622 -0.227
H -0.266 2.524 -0.139
C 0.199 -1.761 -1.242
H -0.530 1.887 -1.769

Structure: C=CO[C@H](/C=C\Cl)CC#N

18
C4H9NO2S2
H 1.893 0.844 3.016
H 2.480 -0.382 1.857
N 0.842 -0.736 -0.757
C -1.733 0.896 -2.335
H 1.052 0.262 -0.660
O 0.121 -1.410 3.064
H 1.781 1.177 1.270
H -2.435 0.134 -2.670
S -1.475 0.721 -0.568
H 0.412 -2.260 0.727
H -1.089 -1.613 -1.296
C 0.231 -1.220 0.480
S 0.102 -0.317 2.063
O -0.391 1.679 -0.210
H -0.776 0.803 -2.844
C 1.747 0.402 2.033
H -2.155 1.885 -2.491
C -0.606 -0.865 -0.680

Structure: C[S@](=O)[C@H]1N[C@H]1[S@](C)=O